**Geometry of CC(=O)[C@@H]1COC(=O)[C@H]1[C@H]1CO1, C8H10O4 (computed, isolated molecules, Å, at the energy minimum)**

22
CC(=O)[C@@H]1COC(=O)[C@H]1[C@H]1CO1 C8H10O4
C 0.60 -1.47 2.17
C -0.23 -0.31 1.72
O -1.24 0.03 2.28
C 0.24 0.45 0.48
C 0.39 1.95 0.75
O 0.17 2.59 -0.52
C -0.54 1.78 -1.34
O -0.87 2.09 -2.44
C -0.81 0.46 -0.62
C -0.80 -0.71 -1.57
C 0.43 -1.28 -2.10
O -0.29 -1.94 -1.05
H 1.62 -1.14 2.38
H 0.17 -1.93 3.05
H 0.66 -2.20 1.35
H 1.18 0.04 0.12
H 1.38 2.24 1.09
H -0.37 2.29 1.45
H -1.79 0.55 -0.15
H -1.70 -0.82 -2.17
H 1.39 -0.87 -1.81
H 0.41 -1.79 -3.05

Rotational constants (GHz): 1.227, 0.902, 0.607